Calculated bond dissociation enthalpies (isolated molecules, 298.15 K, from a machine-learned potential, ±0.4 kcal/mol)

**CC(C)(F)CS**

bond: radicals formed | bond dissociation enthalpy (kcal/mol)
- C-S: [CH2]C(C)(C)F + sulfanyl radical ([SH]) | 76.1
- C-C: C[C](C)F + [CH2]S | 83.9
- S-H: CC(C)(F)C[S] + hydrogen atom ([H]) | 86.9
- C-C: methyl radical ([CH3]) + C[C](F)CS | 89.6
- C-H: CC(C)(F)[CH]S + hydrogen atom ([H]) | 94.3
- C-H: [CH2]C(C)(F)CS + hydrogen atom ([H]) | 103.3
- C-F: C[C](C)CS + fluorine atom ([F]) | 114.4

**CC(C)(N)CC(F)(F)F**

- C-C: methyl radical ([CH3]) + C[C](N)CC(F)(F)F | 80.8
- C-C: C[C](C)N + [CH2]C(F)(F)F | 83.7
- C-N: C[C](C)CC(F)(F)F + amino radical ([NH2]) | 84.0
- C-C: [CH2]C(C)(C)N + F[C](F)F | 99.7
- N-H: CC(C)([NH])CC(F)(F)F + hydrogen atom ([H]) | 101.5
- C-H: CC(C)(N)[CH]C(F)(F)F + hydrogen atom ([H]) | 102.1
- C-H: [CH2]C(C)(N)CC(F)(F)F + hydrogen atom ([H]) | 102.3
- C-F: CC(C)(N)C[C](F)F + fluorine atom ([F]) | 126.6

**CC(C)(N)CC(N)=O**

- C-C: C[C](C)N + [CH2]C(N)=O | 81.2
- C-C: methyl radical ([CH3]) + C[C](N)CC(N)=O | 82.7
- C-N: C[C](C)CC(N)=O + amino radical ([NH2]) | 88.2
- C-C: [CH2]C(C)(C)N + N[C]=O | 89.6
- C-H: CC(C)(N)[CH]C(N)=O + hydrogen atom ([H]) | 96.5
- C-N: CC(C)(N)C[C]=O + amino radical ([NH2]) | 100.2
- N-H: CC(C)([NH])CC(N)=O + hydrogen atom ([H]) | 100.9
- C-H: [CH2]C(C)(N)CC(N)=O + hydrogen atom ([H]) | 103.1
- N-H: CC(C)(N)CC([NH])=O + hydrogen atom ([H]) | 113.7

**CC(C)(N)CCO**

- C-C: methyl radical ([CH3]) + C[C](N)CCO | 82.9
- C-C: C[C](C)N + [CH2]CO | 84.6
- C-N: C[C](C)CCO + amino radical ([NH2]) | 88.8
- C-C: [CH2]C(C)(C)N + [CH2]O | 88.9
- C-H: CC(C)(N)C[CH]O + hydrogen atom ([H]) | 92.2
- C-O: [CH2]CC(C)(C)N + hydroxyl radical ([OH]) | 96.7
- C-H: CC(C)(N)[CH]CO + hydrogen atom ([H]) | 100.7
- N-H: CC(C)([NH])CCO + hydrogen atom ([H]) | 101.8
- C-H: [CH2]C(C)(N)CCO + hydrogen atom ([H]) | 102.1
- O-H: CC(C)(N)CC[O] + hydrogen atom ([H]) | 107.4

**CC(C)(N)CF**

- C-C: methyl radical ([CH3]) + C[C](N)CF | 82.4
- C-C: C[C](C)N + [CH2]F | 85.2
- C-N: C[C](C)CF + amino radical ([NH2]) | 86.6
- C-H: CC(C)(N)[CH]F + hydrogen atom ([H]) | 100.2
- N-H: CC(C)([NH])CF + hydrogen atom ([H]) | 101.3
- C-H: [CH2]C(C)(N)CF + hydrogen atom ([H]) | 102.7
- C-F: [CH2]C(C)(C)N + fluorine atom ([F]) | 113.7

**CC(C)(N)CS**

- C-S: [CH2]C(C)(C)N + sulfanyl radical ([SH]) | 75.7
- C-C: C[C](C)N + [CH2]S | 76.9
- C-C: methyl radical ([CH3]) + C[C](N)CS | 81.0
- C-N: C[C](C)CS + amino radical ([NH2]) | 84.9
- S-H: CC(C)(N)C[S] + hydrogen atom ([H]) | 86.6
- C-H: CC(C)(N)[CH]S + hydrogen atom ([H]) | 93.3
- N-H: CC(C)([NH])CS + hydrogen atom ([H]) | 100.9
- C-H: [CH2]C(C)(N)CS + hydrogen atom ([H]) | 102.3

**CC(C)(N)CS(C)(=O)=O**

- C-S: CC(C)(N)C[S](=O)=O + methyl radical ([CH3]) | 71.7
- C-S: [CH2]C(C)(C)N + C[S](=O)=O | 72.5
- C-C: methyl radical ([CH3]) + C[C](N)CS(C)(=O)=O | 79.1
- C-N: C[C](C)CS(C)(=O)=O + amino radical ([NH2]) | 84.2
- C-C: C[C](C)N + [CH2]S(C)(=O)=O | 85.6
- C-H: CC(C)(N)[CH]S(C)(=O)=O + hydrogen atom ([H]) | 100.1
- N-H: CC(C)([NH])CS(C)(=O)=O + hydrogen atom ([H]) | 101.7
- C-H: [CH2]C(C)(N)CS(C)(=O)=O + hydrogen atom ([H]) | 102.3
- C-H: [CH2]S(=O)(=O)CC(C)(C)N + hydrogen atom ([H]) | 104.4

**CC(C)(N)C[N+](=O)[O-]**

- C-N: [CH2]C(C)(C)N + O=[N+][O-] | 62.3
- C-C: methyl radical ([CH3]) + C[C](N)C[N+](=O)[O-] | 80.6
- C-C: C[C](C)N + [CH2][N+](=O)[O-] | 83.5
- C-N: C[C](C)C[N+](=O)[O-] + amino radical ([NH2]) | 85.0
- C-H: CC(C)(N)[CH][N+](=O)[O-] + hydrogen atom ([H]) | 97.6
- N-H: CC(C)([NH])C[N+](=O)[O-] + hydrogen atom ([H]) | 101.9
- C-H: [CH2]C(C)(N)C[N+](=O)[O-] + hydrogen atom ([H]) | 103.0